# Conformers of OCC/C=C(\OC(F)(F)F)C1CC1 (calculated, gas phase, atoms numbered as in the SMILES, hydrogens last, from a machine-learned potential, ±0.004 eV)

| conformer | shape | relative energy (eV) |
| --- | --- | --- |
| 1 | H14-O1-C2-C3 -179°; O1-C2-C3-C4 61°; C2-C3-C4-C5 120°; C4-C5-O6-C7 -122°; C5-O6-C7-F8 -76° | 0.000 |
| 2 | H14-O1-C2-C3 51°; O1-C2-C3-C4 -66°; C2-C3-C4-C5 110°; C4-C5-O6-C7 124°; C5-O6-C7-F8 76° | 0.007 |
| 3 | H14-O1-C2-C3 66°; O1-C2-C3-C4 176°; C2-C3-C4-C5 99°; C4-C5-O6-C7 126°; C5-O6-C7-F8 -166° | 0.024 |
| 4 | H14-O1-C2-C3 66°; O1-C2-C3-C4 176°; C2-C3-C4-C5 97°; C4-C5-O6-C7 128°; C5-O6-C7-F8 76° | 0.047 |
| 5 | H14-O1-C2-C3 -179°; O1-C2-C3-C4 -64°; C2-C3-C4-C5 126°; C4-C5-O6-C7 -127°; C5-O6-C7-F8 45° | 0.048 |